Calculated conformers (gas phase, atoms numbered as in the SMILES, hydrogens last, machine-learned potential, ±0.4 kJ/mol):

C[C@@H](CCN(C)C)OS(C)(=O)=O

conformer,shape,ΔE (kJ/mol)
1,C1-C2-C3-C4 -170°; C2-C3-C4-N5 66°; C3-C4-N5-C6 -156°; C1-C2-O8-S9 106°; C2-O8-S9-C10 -169°,0.0
2,C1-C2-C3-C4 -66°; C2-C3-C4-N5 -50°; C3-C4-N5-C6 174°; C1-C2-O8-S9 133°; C2-O8-S9-C10 172°,1.3
3,C1-C2-C3-C4 -152°; C2-C3-C4-N5 -56°; C3-C4-N5-C6 -67°; C1-C2-O8-S9 87°; C2-O8-S9-C10 100°,4.0
4,C1-C2-C3-C4 -60°; C2-C3-C4-N5 -52°; C3-C4-N5-C6 -68°; C1-C2-O8-S9 95°; C2-O8-S9-C10 82°,4.9
5,C1-C2-C3-C4 -175°; C2-C3-C4-N5 -174°; C3-C4-N5-C6 169°; C1-C2-O8-S9 105°; C2-O8-S9-C10 -175°,5.8

C1CCC[C@@H](/N=N/COc2nnn[nH]2)NCC1

conformer,shape,ΔE (kJ/mol)
1,C4-C5-N6-N7 -125°; N6-N7-C8-O9 -4°; N7-C8-O9-C10 70°; C8-O9-C10-N11 15°,0.0
2,C4-C5-N6-N7 -122°; N6-N7-C8-O9 151°; N7-C8-O9-C10 -70°; C8-O9-C10-N11 -5°,7.9
3,C4-C5-N6-N7 -113°; N6-N7-C8-O9 -150°; N7-C8-O9-C10 -171°; C8-O9-C10-N11 1°,15.4
4,C4-C5-N6-N7 138°; N6-N7-C8-O9 114°; N7-C8-O9-C10 -73°; C8-O9-C10-N11 -180°; hydrogen bond N14-H···N6 2.22 Å,21.4
5,C4-C5-N6-N7 -99°; N6-N7-C8-O9 -159°; N7-C8-O9-C10 -76°; C8-O9-C10-N11 -11°,25.5

CC(C)OC(=O)c1[nH]cnc1/N=C/c1ccccc1

conformer,shape,ΔE (kJ/mol)
1,C1-C2-O4-C5 157°; C2-O4-C5-O6 0°; O4-C5-C7-N8 -180°; N10-C11-N12-C13 1°; N12-C13-C14-C15 1°,0.0
2,C1-C2-O4-C5 81°; C2-O4-C5-O6 1°; O4-C5-C7-N8 1°; N10-C11-N12-C13 0°; N12-C13-C14-C15 -180°,8.8

CC(C)OC(=O)c1[nH]cnc1/N=C\c1ccccc1

conformer,shape,ΔE (kJ/mol)
1,C1-C2-O4-C5 161°; C2-O4-C5-O6 -3°; O4-C5-C7-N8 -177°; N10-C11-N12-C13 115°; N12-C13-C14-C15 155°,0.0
2,C1-C2-O4-C5 82°; C2-O4-C5-O6 2°; O4-C5-C7-N8 -178°; N10-C11-N12-C13 111°; N12-C13-C14-C15 152°,1.8
3,C1-C2-O4-C5 81°; C2-O4-C5-O6 0°; O4-C5-C7-N8 -1°; N10-C11-N12-C13 -120°; N12-C13-C14-C15 35°,8.1
4,C1-C2-O4-C5 80°; C2-O4-C5-O6 4°; O4-C5-C7-N8 -177°; N10-C11-N12-C13 61°; N12-C13-C14-C15 26°,8.4

OB(O)[C@@H]1CNC[C@@H](OCc2cccc3nsnc23)C1

conformer,shape,ΔE (kJ/mol)
1,H21-O1-B2-O3 -2°; O1-B2-O3-H22 176°; O1-B2-C4-C5 -47°; C7-C8-O9-C10 -164°; C8-O9-C10-C11 76°; B2 on C4 axial; O9 on C8 equatorial; hydrogen bond O3-H···N18 2.11 Å,0.0
2,H21-O1-B2-O3 179°; O1-B2-O3-H22 176°; O1-B2-C4-C5 -41°; C7-C8-O9-C10 -166°; C8-O9-C10-C11 74°; B2 on C4 axial; O9 on C8 equatorial; hydrogen bond O3-H···N18 2.14 Å,14.8
3,H21-O1-B2-O3 1°; O1-B2-O3-H22 180°; O1-B2-C4-C5 -9°; C7-C8-O9-C10 -83°; C8-O9-C10-C11 160°; B2 on C4 axial; O9 on C8 equatorial,19.1
4,H21-O1-B2-O3 -1°; O1-B2-O3-H22 0°; O1-B2-C4-C5 128°; C7-C8-O9-C10 -84°; C8-O9-C10-C11 -73°; B2 on C4 equatorial; O9 on C8 axial,29.2

OB(O)[C@@H]1CNC[C@H](OCc2cccc3nsnc23)C1

conformer,shape,ΔE (kJ/mol)
1,H21-O1-B2-O3 -179°; O1-B2-O3-H22 0°; O1-B2-C4-C5 -145°; C7-C8-O9-C10 159°; C8-O9-C10-C11 -69°; B2 on C4 equatorial; O9 on C8 equatorial,0.0
2,H21-O1-B2-O3 180°; O1-B2-O3-H22 -180°; O1-B2-C4-C5 -178°; C7-C8-O9-C10 143°; C8-O9-C10-C11 70°; B2 on C4 equatorial; O9 on C8 equatorial,3.6
3,H21-O1-B2-O3 0°; O1-B2-O3-H22 1°; O1-B2-C4-C5 13°; C7-C8-O9-C10 159°; C8-O9-C10-C11 162°; B2 on C4 equatorial; O9 on C8 equatorial,8.0
4,H21-O1-B2-O3 0°; O1-B2-O3-H22 -1°; O1-B2-C4-C5 117°; C7-C8-O9-C10 158°; C8-O9-C10-C11 166°; B2 on C4 equatorial; O9 on C8 equatorial,8.6